## Computed conformers (gas phase, atoms numbered as in the SMILES, hydrogens last, ±0.4 kJ/mol)

### CC(=O)C(=O)CN

conformer: shape | ΔE (kJ/mol)
1: C1-C2-C4-O5 0°; C2-C4-C6-N7 -179°; C4-C6-N7-H13 -58° | 0.0
2: C1-C2-C4-O5 -5°; C2-C4-C6-N7 -169°; C4-C6-N7-H13 -36° | 2.3
3: C1-C2-C4-O5 -20°; C2-C4-C6-N7 -51°; C4-C6-N7-H13 81° | 5.8

### O=CCC(=O)NCOc1ccccc1

1: O1-C2-C3-C4 136°; C2-C3-C4-O5 54°; C3-C4-N6-C7 -176°; C4-N6-C7-O8 120°; N6-C7-O8-C9 -72° | 0.0
2: O1-C2-C3-C4 -9°; C2-C3-C4-O5 -170°; C3-C4-N6-C7 -175°; C4-N6-C7-O8 88°; N6-C7-O8-C9 70°; hydrogen bond N6-H···O1 1.93 Å | 0.3
3: O1-C2-C3-C4 18°; C2-C3-C4-O5 160°; C3-C4-N6-C7 175°; C4-N6-C7-O8 -89°; N6-C7-O8-C9 -179°; hydrogen bond N6-H···O1 1.95 Å | 2.0
4: O1-C2-C3-C4 -137°; C2-C3-C4-O5 -53°; C3-C4-N6-C7 -173°; C4-N6-C7-O8 92°; N6-C7-O8-C9 70° | 7.1
5: O1-C2-C3-C4 -136°; C2-C3-C4-O5 -60°; C3-C4-N6-C7 -172°; C4-N6-C7-O8 88°; N6-C7-O8-C9 -178° | 7.7

### O/N=C\c1cccc2cocc12

1: H13-O1-N2-C3 180°; N2-C3-C4-C5 2° | 0.0
2: H13-O1-N2-C3 -176°; N2-C3-C4-C5 147° | 3.4

### C[C@@H](OC(F)(F)F)[C@@H]1CCC[C@H]1CNc1ccccc1

1: C1-C2-O3-C4 -103°; C2-O3-C4-F5 -63°; C1-C2-C8-C9 -56°; C11-C12-C13-N14 -178°; C12-C13-N14-C15 178° | 0.0
2: C1-C2-O3-C4 -99°; C2-O3-C4-F5 177°; C1-C2-C8-C9 -71°; C11-C12-C13-N14 178°; C12-C13-N14-C15 87° | 2.0
3: C1-C2-O3-C4 -127°; C2-O3-C4-F5 -178°; C1-C2-C8-C9 77°; C11-C12-C13-N14 -164°; C12-C13-N14-C15 66°; hydrogen bond N14-H···O3 2.17 Å | 2.0
4: C1-C2-O3-C4 -102°; C2-O3-C4-F5 -65°; C1-C2-C8-C9 -176°; C11-C12-C13-N14 -69°; C12-C13-N14-C15 -173° | 5.4
5: C1-C2-O3-C4 -104°; C2-O3-C4-F5 58°; C1-C2-C8-C9 -61°; C11-C12-C13-N14 63°; C12-C13-N14-C15 -175° | 6.2

### C[C@@H](OC(F)(F)F)[C@H]1CCC[C@@H]1CNc1ccccc1

1: C1-C2-O3-C4 -99°; C2-O3-C4-F5 177°; C1-C2-C8-C9 69°; C11-C12-C13-N14 169°; C12-C13-N14-C15 167°; hydrogen bond N14-H···O3 2.13 Å | 0.0
2: C1-C2-O3-C4 -99°; C2-O3-C4-F5 57°; C1-C2-C8-C9 -179°; C11-C12-C13-N14 59°; C12-C13-N14-C15 63° | 2.9
3: C1-C2-O3-C4 -102°; C2-O3-C4-F5 177°; C1-C2-C8-C9 175°; C11-C12-C13-N14 -59°; C12-C13-N14-C15 178° | 5.4
4: C1-C2-O3-C4 -101°; C2-O3-C4-F5 177°; C1-C2-C8-C9 177°; C11-C12-C13-N14 177°; C12-C13-N14-C15 -176° | 5.8
5: C1-C2-O3-C4 -104°; C2-O3-C4-F5 178°; C1-C2-C8-C9 60°; C11-C12-C13-N14 60°; C12-C13-N14-C15 -179° | 8.1

### C[C@@H](OC(F)(F)F)[C@H]1CCC[C@H]1CNc1ccccc1

1: C1-C2-O3-C4 -81°; C2-O3-C4-F5 -171°; C1-C2-C8-C9 60°; C11-C12-C13-N14 58°; C12-C13-N14-C15 -178° | 0.0
2: C1-C2-O3-C4 -86°; C2-O3-C4-F5 64°; C1-C2-C8-C9 62°; C11-C12-C13-N14 -67°; C12-C13-N14-C15 175° | 0.0
3: C1-C2-O3-C4 -104°; C2-O3-C4-F5 57°; C1-C2-C8-C9 -177°; C11-C12-C13-N14 -70°; C12-C13-N14-C15 174° | 1.9
4: C1-C2-O3-C4 -127°; C2-O3-C4-F5 63°; C1-C2-C8-C9 -46°; C11-C12-C13-N14 -178°; C12-C13-N14-C15 -168° | 2.5
5: C1-C2-O3-C4 -71°; C2-O3-C4-F5 -160°; C1-C2-C8-C9 58°; C11-C12-C13-N14 -167°; C12-C13-N14-C15 82° | 3.9